Dissociation curves, computed (isolated molecules, molecules kept rigid in the shapes that they have in contact, zero with the same shapes far apart, from a machine-learned potential, ±0.4 kJ/mol)

CC(=O)NCS and COC=O, S···C:

distance (Å)	energy (kJ/mol)
3.23	-14.6
3.43	-30.3
3.63	-33.8
3.83	-32.0
4.03	-28.2
4.33	-22.1
4.63	-17.0
5.13	-10.9
5.63	-7.1
6.63	-3.5
7.63	-1.9
9.63	-0.8

O=CCO[SiH3] and c1ccccc1, C···C:

distance (Å)	energy (kJ/mol)
2.92	-9.9
3.12	-18.2
3.32	-20.1
3.52	-19.0
3.72	-16.7
4.02	-12.9
4.32	-9.7
4.82	-5.9
5.32	-3.7
6.32	-1.6
7.32	-0.8
9.32	-0.2

COC=O and Cc1ccccc1, C···C:

distance (Å)	energy (kJ/mol)
2.82	-7.9
3.02	-16.1
3.22	-17.9
3.42	-16.8
3.62	-14.7
3.92	-11.2
4.22	-8.3
4.72	-4.9
5.22	-3.0
6.22	-1.2
7.22	-0.5
9.22	-0.1